Isomers of C13H11FO (computed, gas phase, 298.15 K, ±1 kJ/mol)

| isomer | ΔH relative to the lowest isomer listed (kJ/mol) |
| --- | --- |
| C#CC[C@H](C=O)/C=C/c1ccc(F)cc1 | 0 |
| C#CC[C@H](C=O)/C=C\c1ccc(F)cc1 | 6 |